# Conformers of F[C@H]1CC[C@@H]2CCCCC[C@H]2C1 (calculated, isolated molecules, atoms numbered as in the SMILES, hydrogens last, machine-learned potential, ±0.4 kJ/mol)

conformer: shape | ΔE (kJ/mol)
- 1: F1 on C2 equatorial; C6 on C5 equatorial; C10 on C11 equatorial | 0.0
- 2: differs in other angles | 18.4
- 3: differs in other angles | 23.7
- 4: differs in other angles | 33.4